Tautomers (calculated, gas phase, 298.15 K, machine-learned potential, ±0.4 kcal/mol)

tautomer A,tautomer B,ΔH (A to B) (kcal/mol),ΔG (A to B) (kcal/mol)
O=NCCc1ccc(Cl)cc1,ON=CCc1ccc(Cl)cc1,-15.3,-15.0
O=NCCc1ccco1,ON=CCc1ccco1,-14.7,-14.5
O=NCCc1cccs1,ON=CCc1cccs1,-15.1,-14.9
O=NCCc1ccncc1,ON=CCc1ccncc1,-15.1,-14.9
C#CC(O)=CC(=C)C,C#CC(=O)CC(=C)C,-4.3,-4.8
C#CC(=O)C=C(C)C,C#CC(=O)CC(=C)C,3.3,3.8
C#CC(O)=CC1CC1,C#CC(=O)CC1CC1,-5.9,-5.9